**Reaction enthalpies from bond strengths, calculated (gas phase, 298.15 K, bond dissociation enthalpies in kJ/mol, ±2 kJ/mol)**

CCC1COC(Cc2ccccc2)C1 + methane (C) → ethane (CC) + CC1COC(Cc2ccccc2)C1; broken C-C in CCC1COC(Cc2ccccc2)C1 373.8, C-H in methane (C) 438.0; formed C-C in ethane (CC) 376.5, C-H in CC1COC(Cc2ccccc2)C1 423.6; ΔH 811.8 - 800.1 = 11.7 kJ/mol

CCC1COC(Cl)C1 + hydrogen ([H][H]) → CCC1CCOC1 + hydrogen chloride (Cl); broken C-Cl in CCC1COC(Cl)C1 350.5, H-H in hydrogen ([H][H]) 435.4; formed C-H in CCC1CCOC1 390.0, Cl-H in hydrogen chloride (Cl) 431.1; ΔH 785.9 - 821.1 = -35.2 kJ/mol